**Conformers, calculated (isolated molecules, atoms numbered as in the SMILES, hydrogens last, ±0.4 kJ/mol)**

CC(=O)[C@H]1CC[C@H](N(C)c2nncc(P(C)C)n2)[C@@H](C)S1:

conformer,shape,ΔE (kJ/mol)
1,C1-C2-C4-C5 -177°; C6-C7-N8-C9 -58°; C7-N8-C10-N11 -177°; C13-C14-P15-C16 59°; C2 on C4 equatorial; N8 on C7 equatorial; C20 on C19 equatorial,0.0
2,C1-C2-C4-C5 -176°; C6-C7-N8-C9 -65°; C7-N8-C10-N11 -9°; C13-C14-P15-C16 37°; C2 on C4 equatorial; N8 on C7 equatorial; C20 on C19 equatorial,2.0
3,C1-C2-C4-C5 -84°; C6-C7-N8-C9 -67°; C7-N8-C10-N11 -7°; C13-C14-P15-C16 -141°; C2 on C4 equatorial; N8 on C7 equatorial; C20 on C19 equatorial,3.8
4,C1-C2-C4-C5 -60°; C6-C7-N8-C9 120°; C7-N8-C10-N11 -168°; C13-C14-P15-C16 -42°; C2 on C4 equatorial; N8 on C7 equatorial; C20 on C19 equatorial,7.7
5,C1-C2-C4-C5 -177°; C6-C7-N8-C9 -62°; C7-N8-C10-N11 -173°; C13-C14-P15-C16 63°,11.0

CC(C)ON=O:

conformer,shape,ΔE (kJ/mol)
1,C1-C2-O4-N5 150°; C2-O4-N5-O6 178°,0.0
2,C1-C2-O4-N5 -63°; C2-O4-N5-O6 -180°,5.9